Deprotonation enthalpies of CC=NCC(N)=O (computed, gas phase, 298.15 K, ±0.4 kcal/mol)

| ion formed | atom | deprotonation enthalpy (kcal/mol) |
| --- | --- | --- |
| CC=N[CH-]C(N)=O | C | 360.7 |
| CC=NCC([NH-])=O | N | 360.9 |